# Acidities of O=C(O)CNC(=O)c1cccc([N+](=O)[O-])c1, calculated (isolated molecules, 298.15 K, machine-learned potential, ±3 kJ/mol)

ion formed: atom | deprotonation enthalpy (kJ/mol)
O=C([O-])CNC(=O)c1cccc([N+](=O)[O-])c1: O | 1359.2
O=C(O)C[N-]C(=O)c1cccc([N+](=O)[O-])c1: N | 1364.3
O=C(O)[CH-]NC(=O)c1cccc([N+](=O)[O-])c1: C | 1451.4